Computed conformers (isolated molecules, atoms numbered as in the SMILES, hydrogens last, ±0.4 kJ/mol)

CC(=O)O[C@H](CCc1ccccc1)C(F)(F)F:

conformer	shape	energy above the lowest (kJ/mol)
1	C1-C2-O4-C5 177°; C2-O4-C5-C6 -129°; O4-C5-C6-C7 78°; C5-C6-C7-C8 -65°; C6-C7-C8-C9 -67°	0.00
2	C1-C2-O4-C5 -177°; C2-O4-C5-C6 -131°; O4-C5-C6-C7 73°; C5-C6-C7-C8 70°; C6-C7-C8-C9 -101°	1.33
3	C1-C2-O4-C5 177°; C2-O4-C5-C6 -78°; O4-C5-C6-C7 -52°; C5-C6-C7-C8 69°; C6-C7-C8-C9 61°	3.85
4	C1-C2-O4-C5 -178°; C2-O4-C5-C6 -115°; O4-C5-C6-C7 65°; C5-C6-C7-C8 -178°; C6-C7-C8-C9 -93°	4.40
5	C1-C2-O4-C5 -179°; C2-O4-C5-C6 -132°; O4-C5-C6-C7 178°; C5-C6-C7-C8 -171°; C6-C7-C8-C9 85°	10.46

CC(=O)O[C@H](CCc1ccccc1)C(N)=O:

conformer	shape	energy above the lowest (kJ/mol)
1	C1-C2-O4-C5 176°; C2-O4-C5-C6 -75°; O4-C5-C6-C7 -58°; C5-C6-C7-C8 72°; C6-C7-C8-C9 60°	0.00
2	C1-C2-O4-C5 174°; C2-O4-C5-C6 -149°; O4-C5-C6-C7 62°; C5-C6-C7-C8 58°; C6-C7-C8-C9 -105°; hydrogen bond N15-H···O3 2.08 Å	3.47
3	C1-C2-O4-C5 175°; C2-O4-C5-C6 -150°; O4-C5-C6-C7 175°; C5-C6-C7-C8 -57°; C6-C7-C8-C9 -73°; hydrogen bond N15-H···O3 2.09 Å	3.63
4	C1-C2-O4-C5 -180°; C2-O4-C5-C6 -77°; O4-C5-C6-C7 -40°; C5-C6-C7-C8 -54°; C6-C7-C8-C9 -60°	4.54
5	C1-C2-O4-C5 -180°; C2-O4-C5-C6 -84°; O4-C5-C6-C7 -59°; C5-C6-C7-C8 -180°; C6-C7-C8-C9 -87°	6.21